Conformers, calculated (gas phase, atoms numbered as in the SMILES, hydrogens last, ±0.4 kJ/mol)

CC(=O)Oc1ccc(-c2ccncc2)cc1:

conformer  shape                                                    energy above the lowest (kJ/mol)
1          C1-C2-O4-C5 -180°; C2-O4-C5-C6 126°; C7-C8-C9-C10 -142°  0.00
2          C1-C2-O4-C5 2°; C2-O4-C5-C6 -95°; C7-C8-C9-C10 143°      17.20

CC(=O)Oc1ccc(C2CC2)cc1:

conformer  shape                                                    energy above the lowest (kJ/mol)
1          C1-C2-O4-C5 180°; C2-O4-C5-C6 -119°; C7-C8-C9-C10 -146°  0.00
2          C1-C2-O4-C5 180°; C2-O4-C5-C6 -117°; C7-C8-C9-C10 125°   3.35
3          C1-C2-O4-C5 -180°; C2-O4-C5-C6 -116°; C7-C8-C9-C10 -56°  3.58
4          C1-C2-O4-C5 1°; C2-O4-C5-C6 -93°; C7-C8-C9-C10 35°       15.05
5          C1-C2-O4-C5 0°; C2-O4-C5-C6 92°; C7-C8-C9-C10 55°        18.63

CC(=O)Oc1ccc(OC(C)=O)cc1:

conformer  shape                                                                        energy above the lowest (kJ/mol)
1          C1-C2-O4-C5 -180°; C2-O4-C5-C6 -62°; C7-C8-O9-C10 -61°; C8-O9-C10-C11 -179°  0.00
2          C1-C2-O4-C5 -180°; C2-O4-C5-C6 76°; C7-C8-O9-C10 -58°; C8-O9-C10-C11 -179°   1.46
3          C1-C2-O4-C5 179°; C2-O4-C5-C6 61°; C7-C8-O9-C10 -91°; C8-O9-C10-C11 0°       15.49
4          C1-C2-O4-C5 0°; C2-O4-C5-C6 90°; C7-C8-O9-C10 -90°; C8-O9-C10-C11 -180°      15.77

CC(=O)c1ccc(CC(=O)O)cc1:

conformer  shape                                                                       energy above the lowest (kJ/mol)
1          C1-C2-C4-C5 0°; C6-C7-C8-C9 100°; C7-C8-C9-O10 94°; C8-C9-O11-H21 177°      0.00
2          C1-C2-C4-C5 -1°; C6-C7-C8-C9 71°; C7-C8-C9-O10 -16°; C8-C9-O11-H21 178°     0.53
3          C1-C2-C4-C5 -179°; C6-C7-C8-C9 109°; C7-C8-C9-O10 56°; C8-C9-O11-H21 -179°  0.92
4          C1-C2-C4-C5 0°; C6-C7-C8-C9 -85°; C7-C8-C9-O10 158°; C8-C9-O11-H21 5°       14.99

CC(=O)c1ccc(Oc2ccccc2)cc1:

conformer  shape                                                  energy above the lowest (kJ/mol)
1          C1-C2-C4-C5 180°; C6-C7-O8-C9 178°; C7-O8-C9-C10 -89°  0.00
2          C1-C2-C4-C5 0°; C6-C7-O8-C9 -9°; C7-O8-C9-C10 -75°     0.01
3          C1-C2-C4-C5 0°; C6-C7-O8-C9 161°; C7-O8-C9-C10 122°    0.15
4          C1-C2-C4-C5 179°; C6-C7-O8-C9 -157°; C7-O8-C9-C10 54°  0.33
5          C1-C2-C4-C5 180°; C6-C7-O8-C9 -28°; C7-O8-C9-C10 134°  0.34

CC(C)(C)c1ccc(C(=O)O)cc1:

conformer  shape                                                   energy above the lowest (kJ/mol)
1          C1-C2-C5-C6 120°; C7-C8-C9-O10 0°; C8-C9-O11-H25 -180°  0.00
2          C1-C2-C5-C6 3°; C7-C8-C9-O10 20°; C8-C9-O11-H25 7°      24.82